Effects of one substituent (calculated, isolated molecules, 298.15 K, from a machine-learned potential, ±2 kJ/mol):

Bond dissociation enthalpy

substituent	molecule	product	bond dissociation enthalpy (kJ/mol)
amino	CC(=O)CCN(C=O)CN	CC(=O)C[CH]N(C=O)CN + [H]	392.0
trimethylsilyl	CC(=O)CCN(C=O)C[Si](C)(C)C	CC(=O)C[CH]N(C=O)C[Si](C)(C)C + [H]	392.1
H	CC(=O)CCN(C)C=O	CC(=O)C[CH]N(C)C=O + [H]	394.4
propynyl	CC#CCN(C=O)CCC(C)=O	CC#CCN([CH]CC(C)=O)C=O + [H]	395.8
bromo	CC(=O)CCN(C=O)CBr	CC(=O)C[CH]N(C=O)CBr + [H]	402.2
phenoxy	CC(=O)CCN(C=O)COc1ccccc1	CC(=O)C[CH]N(C=O)COc1ccccc1 + [H]	404.8
fluoro	CC(=O)CCN(C=O)CF	CC(=O)C[CH]N(C=O)CF + [H]	406.2
hydroxy	CC(=O)CCN(C=O)CO	CC(=O)C[CH]N(C=O)CO + [H]	408.7

substituent	molecule	product	bond dissociation enthalpy (kJ/mol)
ethyl	CCc1ccc2ccc(-c3ccccc3)nc2c1	CCc1ccc2c[c]c(-c3ccccc3)nc2c1 + [H]	466.8
hydroxymethyl	OCc1ccc2ccc(-c3ccccc3)nc2c1	OCc1ccc2c[c]c(-c3ccccc3)nc2c1 + [H]	466.8
methyl	Cc1ccc2ccc(-c3ccccc3)nc2c1	Cc1ccc2c[c]c(-c3ccccc3)nc2c1 + [H]	466.9
formyl	O=Cc1ccc2ccc(-c3ccccc3)nc2c1	O=Cc1ccc2c[c]c(-c3ccccc3)nc2c1 + [H]	467.1
bromo	Brc1ccc2ccc(-c3ccccc3)nc2c1	Brc1ccc2c[c]c(-c3ccccc3)nc2c1 + [H]	467.5
fluoro	Fc1ccc2ccc(-c3ccccc3)nc2c1	Fc1ccc2c[c]c(-c3ccccc3)nc2c1 + [H]	467.7
amino	Nc1ccc2ccc(-c3ccccc3)nc2c1	Nc1ccc2c[c]c(-c3ccccc3)nc2c1 + [H]	467.7
hydroxy	Oc1ccc2ccc(-c3ccccc3)nc2c1	Oc1ccc2c[c]c(-c3ccccc3)nc2c1 + [H]	468.0

Proton affinity

substituent	molecule	product	proton affinity (kJ/mol)
bromo	CC(CBr)OC(=O)CC(F)(F)F	CC(CBr)[OH+]C(=O)CC(F)(F)F	741.3
H	CC(C)OC(=O)CC(F)(F)F	CC(C)[OH+]C(=O)CC(F)(F)F	748.1
allyl	C=CCCC(C)OC(=O)CC(F)(F)F	C=CCCC(C)[OH+]C(=O)CC(F)(F)F	761.9
chloromethyl	CC(CCCl)OC(=O)CC(F)(F)F	CC(CCCl)[OH+]C(=O)CC(F)(F)F	764.1
cyclopropyl	CC(CC1CC1)OC(=O)CC(F)(F)F	CC(CC1CC1)[OH+]C(=O)CC(F)(F)F	769.7
phenoxy	CC(COc1ccccc1)OC(=O)CC(F)(F)F	CC(COc1ccccc1)[OH+]C(=O)CC(F)(F)F	771.8
phenyl	CC(Cc1ccccc1)OC(=O)CC(F)(F)F	CC(Cc1ccccc1)[OH+]C(=O)CC(F)(F)F	775.2